A relaxed molecule: calculated positions (Å); atoms in the order of the SMILES, hydrogens last

atom	x (Å)	y (Å)	z (Å)
C1	0.668	0.008	2.642
C2	0.491	0.038	1.455
N3	0.279	0.069	0.119
C4	-0.871	-0.201	-0.556
C5	-0.537	-0.025	-1.866
N6	0.779	0.339	-1.938
N7	1.279	0.399	-0.752
H8	0.830	-0.015	3.690
H9	-1.776	-0.481	-0.050
H10	-1.140	-0.134	-2.748

Bonds of each atom but hydrogen, with their lengths:
C1: C2 1.200, H8 1.061
C2: C1 1.200, N3 1.353
N3: C2 1.353, C4 1.361, N7 1.367
C4: N3 1.361, C5 1.363, H9 1.074
C5: C4 1.363, N6 1.367, H10 1.074
N6: C5 1.367, N7 1.288
N7: N3 1.367, N6 1.288

Triple bond: C1#C2
Aromatic bonds: N3:C4, N3:N7, C4:C5, C5:N6, N6:N7

SMILES: C#Cn1ccnn1